## Calculated conformers (gas phase, atoms numbered as in the SMILES, hydrogens last, ±0.1 kcal/mol)

### C=C[C@H]1[C@H]2[C@@H](O)CCCC[C@@]2(CO)CC[C@H]1C#C[C@@H]1CC[C@H](N)C1

conformer: shape | energy above the lowest (kcal/mol)
1: C1-C2-C3-C4 103°; C4-C5-O6-H31 -51°; C10-C11-C12-O13 67°; C11-C12-O13-H42 -176°; C21-C22-N23-H54 -56°; C2 on C3 equatorial; C5 on C4 axial; C10 on C11 equatorial; C12 on C11 axial; C17 on C16 axial; hydrogen bond N23-H···O6 2.21 Å | 0.00
2: C1-C2-C3-C4 -136°; C4-C5-O6-H31 -53°; C10-C11-C12-O13 -176°; C11-C12-O13-H42 177°; C21-C22-N23-H54 -56°; C2 on C3 equatorial; C5 on C4 axial; C10 on C11 equatorial; C12 on C11 axial; C17 on C16 axial; hydrogen bond N23-H···O6 2.21 Å | 2.39
3: C1-C2-C3-C4 -137°; C4-C5-O6-H31 -62°; C10-C11-C12-O13 61°; C11-C12-O13-H42 -179°; C21-C22-N23-H54 62°; C2 on C3 equatorial; C5 on C4 axial; C10 on C11 equatorial; C12 on C11 axial; C17 on C16 axial | 2.54
4: C1-C2-C3-C4 -137°; C4-C5-O6-H31 -62°; C10-C11-C12-O13 57°; C11-C12-O13-H42 71°; C21-C22-N23-H54 -180°; C2 on C3 equatorial; C5 on C4 axial; C10 on C11 equatorial; C12 on C11 axial; C17 on C16 axial | 2.93
5: C1-C2-C3-C4 95°; C4-C5-O6-H31 -73°; C10-C11-C12-O13 -76°; C11-C12-O13-H42 64°; C21-C22-N23-H54 61°; C2 on C3 equatorial; C5 on C4 axial; C10 on C11 equatorial; C12 on C11 axial; C17 on C16 axial | 5.15

### C=C[C@H]1[C@H]2[C@@H](O)CCCC[C@@]2(CO)CC[C@@H]1C#C[C@H]1CC[C@@H](N)C1

1: C1-C2-C3-C4 86°; C4-C5-O6-H31 -177°; C10-C11-C12-O13 -67°; C11-C12-O13-H42 -179°; C21-C22-N23-H54 -61°; C2 on C3 equatorial; C5 on C4 axial; C10 on C11 equatorial; C12 on C11 axial; C17 on C16 equatorial | 0.00
2: C1-C2-C3-C4 -119°; C4-C5-O6-H31 -168°; C10-C11-C12-O13 66°; C11-C12-O13-H42 -68°; C21-C22-N23-H54 -61°; C2 on C3 equatorial; C5 on C4 axial; C10 on C11 equatorial; C12 on C11 axial; C17 on C16 equatorial | 0.73
3: C1-C2-C3-C4 91°; C4-C5-O6-H31 -76°; C10-C11-C12-O13 65°; C11-C12-O13-H42 -71°; C21-C22-N23-H54 -60°; C2 on C3 equatorial; C5 on C4 axial; C10 on C11 equatorial; C12 on C11 axial; C17 on C16 equatorial | 1.16
4: C1-C2-C3-C4 100°; C4-C5-O6-H31 -179°; C10-C11-C12-O13 60°; C11-C12-O13-H42 74°; C21-C22-N23-H54 -61°; C2 on C3 equatorial; C5 on C4 axial; C10 on C11 equatorial; C12 on C11 axial; C17 on C16 equatorial | 1.71
5: C1-C2-C3-C4 -118°; C4-C5-O6-H31 77°; C10-C11-C12-O13 63°; C11-C12-O13-H42 179°; C21-C22-N23-H54 -179°; C2 on C3 equatorial; C5 on C4 axial; C10 on C11 equatorial; C12 on C11 axial; C17 on C16 equatorial | 1.85

### CC/C=C/F

conformer: shape; energy above the lowest (kcal/mol)
1: C1-C2-C3-C4 -119°; 0.00
2: C1-C2-C3-C4 -1°; 0.38

### CO[C@H](C)CCN

conformer: shape | energy above the lowest (kcal/mol)
1: C1-O2-C3-C4 -74°; O2-C3-C5-C6 -58°; C3-C5-C6-N7 -62°; C5-C6-N7-H19 65° | 0.00
2: C1-O2-C3-C4 -76°; O2-C3-C5-C6 -62°; C3-C5-C6-N7 -178°; C5-C6-N7-H19 -61° | 0.09
3: C1-O2-C3-C4 -170°; O2-C3-C5-C6 53°; C3-C5-C6-N7 -175°; C5-C6-N7-H19 176° | 0.63
4: C1-O2-C3-C4 -155°; O2-C3-C5-C6 -178°; C3-C5-C6-N7 58°; C5-C6-N7-H19 65° | 0.74
5: C1-O2-C3-C4 -71°; O2-C3-C5-C6 64°; C3-C5-C6-N7 -177°; C5-C6-N7-H19 65° | 0.83

### C[C@H]([C@@H]1CCNC1)[C@](CO)(CC(=O)c1cc[nH]c1)C(F)F

1: C1-C2-C3-C4 64°; C1-C2-C8-C9 -49°; C2-C8-C9-O10 -44°; C8-C9-O10-H36 -55°; C2-C8-C11-C12 45°; hydrogen bond O10-H···O13 1.83 Å | 0.00
2: C1-C2-C3-C4 166°; C1-C2-C8-C9 79°; C2-C8-C9-O10 -165°; C8-C9-O10-H36 80°; C2-C8-C11-C12 77°; hydrogen bond O10-H···O13 1.93 Å | 1.22
3: C1-C2-C3-C4 163°; C1-C2-C8-C9 -166°; C2-C8-C9-O10 159°; C8-C9-O10-H36 50°; C2-C8-C11-C12 -167°; hydrogen bond O10-H···O13 1.80 Å | 1.38
4: C1-C2-C3-C4 174°; C1-C2-C8-C9 -32°; C2-C8-C9-O10 -173°; C8-C9-O10-H36 -62°; C2-C8-C11-C12 48° | 1.79
5: C1-C2-C3-C4 78°; C1-C2-C8-C9 67°; C2-C8-C9-O10 71°; C8-C9-O10-H36 176°; C2-C8-C11-C12 -55° | 2.86

### COC(=O)CC(=O)SC

1: C1-O2-C3-O4 -3°; O2-C3-C5-C6 -71°; C3-C5-C6-O7 -24°; C5-C6-S8-C9 176° | 0.00
2: C1-O2-C3-O4 -3°; O2-C3-C5-C6 -64°; C3-C5-C6-O7 -35°; C5-C6-S8-C9 177° | 0.03
3: C1-O2-C3-O4 -4°; O2-C3-C5-C6 -85°; C3-C5-C6-O7 8°; C5-C6-S8-C9 -178° | 0.06
4: C1-O2-C3-O4 0°; O2-C3-C5-C6 -180°; C3-C5-C6-O7 -86°; C5-C6-S8-C9 -176° | 0.33
5: C1-O2-C3-O4 -1°; O2-C3-C5-C6 -42°; C3-C5-C6-O7 107°; C5-C6-S8-C9 177° | 0.40